Calculated conformers of Br[C@H]1CCCC[C@@H]1c1ccccc1 (isolated molecules, atoms numbered as in the SMILES, hydrogens last, ±0.4 kJ/mol)

conformer: shape | energy above the lowest (kJ/mol)
1: C6-C7-C8-C9 -64°; Br1 on C2 equatorial; C8 on C7 equatorial | 0.0
2: C6-C7-C8-C9 -56° | 23.7
3: C6-C7-C8-C9 119° | 28.4